# Bond dissociation enthalpies (calculated, gas phase, 298.15 K, from a machine-learned potential, ±2 kJ/mol)

## CC(=O)OCOC(=N)Cc1ccccc1

bond: radicals formed | bond dissociation enthalpy (kJ/mol)
C-H: CC(=O)OCOC(=N)Cc1cc[c]cc1 + [H] | 473
C-H: CC(=O)OCOC(=N)Cc1[c]cccc1 + [H] | 472
C-H: CC(=O)OCOC(=N)Cc1c[c]ccc1 + [H] | 471
C-H: CC(=O)O[CH]OC(=N)Cc1ccccc1 + [H] | 424
N-H: CC(=O)OCOC(=[N])Cc1ccccc1 + [H] | 418
C-H: [CH2]C(=O)OCOC(=N)Cc1ccccc1 + [H] | 412
C-C: [CH2]C(=N)OCOC(C)=O + [c]1ccccc1 | 409
C-O: CC(=O)OC[O] + N=[C]Cc1ccccc1 | 403
C-O: C[C]=O + N=C(Cc1ccccc1)OC[O] | 402
C-C: [CH3] + N=C(Cc1ccccc1)OCO[C]=O | 391
C-O: CC([O])=O + [CH2]OC(=N)Cc1ccccc1 | 375
C-H: CC(=O)OCOC(=N)[CH]c1ccccc1 + [H] | 366
C-C: CC(=O)OCO[C]=N + [CH2]c1ccccc1 | 351
C-O: [CH2]OC(C)=O + N=C([O])Cc1ccccc1 | 343

## CC(C)(C)CC(=N)OCCF

C-F: [CH2]COC(=N)CC(C)(C)C + [F] | 474
C-H: [CH2]C(C)(C)CC(=N)OCCF + [H] | 428
C-H: CC(C)(C)CC(=N)OC[CH]F + [H] | 416
C-O: CC(C)(C)C[C]=N + [O]CCF | 413
N-H: CC(C)(C)CC(=[N])OCCF + [H] | 413
C-H: CC(C)(C)CC(=N)O[CH]CF + [H] | 407
C-C: [CH2]C(C)(C)C + N=[C]OCCF | 400
C-H: CC(C)(C)[CH]C(=N)OCCF + [H] | 395
C-C: [CH2]OC(=N)CC(C)(C)C + [CH2]F | 381
C-C: [CH3] + C[C](C)CC(=N)OCCF | 363
C-C: C[C](C)C + [CH2]C(=N)OCCF | 340
C-O: CC(C)(C)CC(=N)[O] + [CH2]CF | 337

## CC(C)(C)CC(=N)OCc1ccncc1

C-H: CC(C)(C)CC(=N)OCc1[c]cncc1 + [H] | 461
C-H: CC(C)(C)CC(=N)OCc1c[c]ncc1 + [H] | 435
C-H: [CH2]C(C)(C)CC(=N)OCc1ccncc1 + [H] | 413
C-C: [CH2]OC(=N)CC(C)(C)C + [c]1ccncc1 | 411
C-H: CC(C)(C)[CH]C(=N)OCc1ccncc1 + [H] | 403
N-H: CC(C)(C)CC(=[N])OCc1ccncc1 + [H] | 398
C-O: CC(C)(C)C[C]=N + [O]Cc1ccncc1 | 396
C-C: [CH2]C(C)(C)C + N=[C]OCc1ccncc1 | 387
C-C: [CH3] + C[C](C)CC(=N)OCc1ccncc1 | 350
C-H: CC(C)(C)CC(=N)O[CH]c1ccncc1 + [H] | 344
C-C: C[C](C)C + [CH2]C(=N)OCc1ccncc1 | 326
C-O: CC(C)(C)CC(=N)[O] + [CH2]c1ccncc1 | 272

## CC(C)(C)COC(=N)CN

C-H: [CH2]C(C)(C)COC(=N)CN + [H] | 429
N-H: CC(C)(C)COC(=N)C[NH] + [H] | 422
N-H: CC(C)(C)COC(=[N])CN + [H] | 413
C-H: CC(C)(C)[CH]OC(=N)CN + [H] | 413
C-O: CC(C)(C)C[O] + N=[C]CN | 409
C-C: [CH3] + C[C](C)COC(=N)CN | 370
C-C: CC(C)(C)CO[C]=N + [CH2]N | 367
C-C: C[C](C)C + [CH2]OC(=N)CN | 365
C-H: CC(C)(C)COC(=N)[CH]N + [H] | 349
C-O: [CH2]C(C)(C)C + N=C([O])CN | 343
C-N: [CH2]C(=N)OCC(C)(C)C + [NH2] | 337

## CC(C)CC(=N)OCc1ccc([N+](=O)[O-])cc1

C-H: CC(C)CC(=N)OCc1c[c]c([N+](=O)[O-])cc1 + [H] | 483
C-H: CC(C)CC(=N)OCc1[c]cc([N+](=O)[O-])cc1 + [H] | 473
C-C: [CH2]OC(=N)CC(C)C + O=[N+]([O-])c1cc[c]cc1 | 427
C-H: [CH2]C(C)CC(=N)OCc1ccc([N+](=O)[O-])cc1 + [H] | 425
C-O: CC(C)C[C]=N + [O]Cc1ccc([N+](=O)[O-])cc1 | 410
N-H: CC(C)CC(=[N])OCc1ccc([N+](=O)[O-])cc1 + [H] | 407
C-H: C[C](C)CC(=N)OCc1ccc([N+](=O)[O-])cc1 + [H] | 401
C-C: [CH2]C(C)C + N=[C]OCc1ccc([N+](=O)[O-])cc1 | 398
C-H: CC(C)[CH]C(=N)OCc1ccc([N+](=O)[O-])cc1 + [H] | 389
C-C: [CH3] + C[CH]CC(=N)OCc1ccc([N+](=O)[O-])cc1 | 369
C-H: CC(C)CC(=N)O[CH]c1ccc([N+](=O)[O-])cc1 + [H] | 352
C-C: C[CH]C + [CH2]C(=N)OCc1ccc([N+](=O)[O-])cc1 | 343
C-N: CC(C)CC(=N)OCc1cc[c]cc1 + O=[N+][O-] | 304
C-O: CC(C)CC(=N)[O] + [CH2]c1ccc([N+](=O)[O-])cc1 | 278

## CC(C)COC(=N)CC(=O)O

O-H: CC(C)COC(=N)CC([O])=O + [H] | 465
C-O: CC(C)COC(=N)C[C]=O + [OH] | 460
C-H: [CH2]C(C)COC(=N)CC(=O)O + [H] | 427
N-H: CC(C)COC(=[N])CC(=O)O + [H] | 415
C-O: CC(C)C[O] + N=[C]CC(=O)O | 414
C-H: CC(C)[CH]OC(=N)CC(=O)O + [H] | 411
C-H: C[C](C)COC(=N)CC(=O)O + [H] | 409
C-H: CC(C)COC(=N)[CH]C(=O)O + [H] | 379
C-C: [CH3] + C[CH]COC(=N)CC(=O)O | 374
C-C: CC(C)CO[C]=N + [CH2]C(=O)O | 373
C-C: C[CH]C + [CH2]OC(=N)CC(=O)O | 369
C-C: [CH2]C(=N)OCC(C)C + O=[C]O | 358
C-O: [CH2]C(C)C + N=C([O])CC(=O)O | 343

## CC(C)COC(=N)CS(C)=O

C-H: [CH2]S(=O)CC(=N)OCC(C)C + [H] | 429
C-H: [CH2]C(C)COC(=N)CS(C)=O + [H] | 427
N-H: CC(C)COC(=[N])CS(C)=O + [H] | 417
C-H: CC(C)[CH]OC(=N)CS(C)=O + [H] | 411
C-H: C[C](C)COC(=N)CS(C)=O + [H] | 410
C-O: CC(C)C[O] + CS(=O)C[C]=N | 409
C-H: CC(C)COC(=N)[CH]S(C)=O + [H] | 397
C-C: CC(C)CO[C]=N + [CH2]S(C)=O | 392
C-C: [CH3] + C[CH]COC(=N)CS(C)=O | 375
C-C: C[CH]C + [CH2]OC(=N)CS(C)=O | 370
C-O: [CH2]C(C)C + CS(=O)CC(=N)[O] | 336
C-S: CC(C)COC(=N)C[S]=O + [CH3] | 234
C-S: [CH2]C(=N)OCC(C)C + C[S]=O | 201

## CC(C)COC(=N)Cc1ccc(C(F)(F)F)cc1

C-F: CC(C)COC(=N)Cc1ccc([C](F)F)cc1 + [F] | 499
C-H: CC(C)COC(=N)Cc1c[c]c(C(F)(F)F)cc1 + [H] | 478
C-H: CC(C)COC(=N)Cc1[c]cc(C(F)(F)F)cc1 + [H] | 475
C-C: CC(C)COC(=N)Cc1cc[c]cc1 + F[C](F)F | 462
C-H: [CH2]C(C)COC(=N)Cc1ccc(C(F)(F)F)cc1 + [H] | 426
C-O: CC(C)C[O] + N=[C]Cc1ccc(C(F)(F)F)cc1 | 416
C-H: CC(C)[CH]OC(=N)Cc1ccc(C(F)(F)F)cc1 + [H] | 412
N-H: CC(C)COC(=[N])Cc1ccc(C(F)(F)F)cc1 + [H] | 410
C-C: [CH2]C(=N)OCC(C)C + FC(F)(F)c1cc[c]cc1 | 409
C-H: C[C](C)COC(=N)Cc1ccc(C(F)(F)F)cc1 + [H] | 408
C-C: [CH3] + C[CH]COC(=N)Cc1ccc(C(F)(F)F)cc1 | 375
C-C: C[CH]C + [CH2]OC(=N)Cc1ccc(C(F)(F)F)cc1 | 370
C-H: CC(C)COC(=N)[CH]c1ccc(C(F)(F)F)cc1 + [H] | 366
C-C: CC(C)CO[C]=N + [CH2]c1ccc(C(F)(F)F)cc1 | 344
C-O: [CH2]C(C)C + N=C([O])Cc1ccc(C(F)(F)F)cc1 | 343